Calculated vibrations of O=C(O)[C@@H]1CNC[C@H](CCN(B(O)O)[C@]2(F)CNCO2)C1, C11H21BFN3O5 (isolated molecules, harmonic)

Vibrational wavenumbers, cm⁻¹: 26, 33, 52, 63, 77, 87, 99, 122, 126, 150, 173, 194, 209, 249, 277, 292, 314, 342, 360, 370, 391, 413, 445, 446, 469, 484, 492, 529, 559, 561, 581, 621, 634, 643, 679, 692, 715, 743, 760, 767, 782, 829, 871, 885, 890, 904, 911, 931, 948, 976, 999, 1012, 1014, 1018, 1042, 1056, 1070, 1083, 1112, 1118, 1123, 1151, 1154, 1163, 1165, 1185, 1192, 1201, 1219, 1253, 1266, 1278, 1287, 1314, 1317, 1322, 1331, 1340, 1351, 1365, 1376, 1380, 1398, 1411, 1414, 1423, 1430, 1445, 1458, 1488, 1489, 1493, 1495, 1496, 1503, 1510, 1514, 1541, 1816, 2923, 2938, 3014, 3026, 3040, 3050, 3067, 3071, 3073, 3080, 3093, 3106, 3115, 3120, 3149, 3173, 3527, 3559, 3728, 3856, 3892
Zero-point energy: 222.1 kcal/mol
Entropy at 298.15 K (vibrations below 60 cm^-1 counted as 60): 606.3 J/(mol K)
Rotational constants (GHz): 0.535, 0.195, 0.163